# Bonds broken and formed, computed (isolated molecules, 298.15 K, bond dissociation enthalpies in kJ/mol, machine-learned potential, ±2 kJ/mol)

C=C(C)C1C=CC1 + hydrogen peroxide (OO) -> OC1C=CC1 + C=C(C)O: ΔH -238.8 kJ/mol
  broken: C-C in C=C(C)C1C=CC1 375.0, O-O in hydrogen peroxide (OO) 209.5
  formed: C-O in OC1C=CC1 364.5, C-O in C=C(C)O 458.8